## Conformers (computed, gas phase, atoms numbered as in the SMILES, hydrogens last, machine-learned potential, ±0.004 eV)

### CP(C)c1cccc(CC(=O)O)c1

{"conformer": "1", "shape": "C1-P2-C4-C5 132°; C7-C8-C9-C10 105°; C8-C9-C10-O11 92°; C9-C10-O12-H25 177°", "relative_energy_ev": 0.000}
{"conformer": "2", "shape": "C1-P2-C4-C5 127°; C7-C8-C9-C10 92°; C8-C9-C10-O11 95°; C9-C10-O12-H25 177°", "relative_energy_ev": 0.003}
{"conformer": "3", "shape": "C1-P2-C4-C5 175°; C7-C8-C9-C10 110°; C8-C9-C10-O11 92°; C9-C10-O12-H25 176°", "relative_energy_ev": 0.007}
{"conformer": "4", "shape": "C1-P2-C4-C5 49°; C7-C8-C9-C10 91°; C8-C9-C10-O11 97°; C9-C10-O12-H25 177°", "relative_energy_ev": 0.015}
{"conformer": "5", "shape": "C1-P2-C4-C5 50°; C7-C8-C9-C10 83°; C8-C9-C10-O11 -7°; C9-C10-O12-H25 179°", "relative_energy_ev": 0.022}

### CP(C)c1cccc(CO)c1

{"conformer": "1", "shape": "C1-P2-C4-C5 126°; C7-C8-C9-O10 137°; C8-C9-O10-H23 -57°", "relative_energy_ev": 0.000}
{"conformer": "2", "shape": "C1-P2-C4-C5 49°; C7-C8-C9-O10 -46°; C8-C9-O10-H23 -55°", "relative_energy_ev": 0.001}
{"conformer": "3", "shape": "C1-P2-C4-C5 130°; C7-C8-C9-O10 -179°; C8-C9-O10-H23 -180°", "relative_energy_ev": 0.031}
{"conformer": "4", "shape": "C1-P2-C4-C5 51°; C7-C8-C9-O10 -22°; C8-C9-O10-H23 173°", "relative_energy_ev": 0.038}
{"conformer": "5", "shape": "C1-P2-C4-C5 129°; C7-C8-C9-O10 -31°; C8-C9-O10-H23 173°", "relative_energy_ev": 0.046}

### CS(=O)(=O)c1cccc(-c2ccco2)c1

{"conformer": "1", "shape": "C1-S2-C5-C6 87°; C8-C9-C10-C11 172°", "relative_energy_ev": 0.000}
{"conformer": "2", "shape": "C1-S2-C5-C6 -92°; C8-C9-C10-C11 -2°", "relative_energy_ev": 0.012}

### CS(=O)(=O)c1cccc(CC(=O)O)c1

{"conformer": "1", "shape": "C1-S2-C5-C6 94°; C8-C9-C10-C11 -113°; C9-C10-C11-O12 -13°; C10-C11-O13-H23 178°", "relative_energy_ev": 0.000}
{"conformer": "2", "shape": "C1-S2-C5-C6 90°; C8-C9-C10-C11 -64°; C9-C10-C11-O12 15°; C10-C11-O13-H23 -178°", "relative_energy_ev": 0.013}
{"conformer": "3", "shape": "C1-S2-C5-C6 91°; C8-C9-C10-C11 -81°; C9-C10-C11-O12 92°; C10-C11-O13-H23 177°", "relative_energy_ev": 0.018}
{"conformer": "4", "shape": "C1-S2-C5-C6 90°; C8-C9-C10-C11 76°; C9-C10-C11-O12 -91°; C10-C11-O13-H23 -176°", "relative_energy_ev": 0.027}
{"conformer": "5", "shape": "C1-S2-C5-C6 89°; C8-C9-C10-C11 90°; C9-C10-C11-O12 -94°; C10-C11-O13-H23 -176°", "relative_energy_ev": 0.030}

### CS(=O)(=O)c1cccc(CF)c1

{"conformer": "1", "shape": "C1-S2-C5-C6 84°; C8-C9-C10-F11 -15°", "relative_energy_ev": 0.000}
{"conformer": "2", "shape": "C1-S2-C5-C6 94°; C8-C9-C10-F11 -152°", "relative_energy_ev": 0.009}

### CS(=O)(=O)c1cccc(O)c1

{"conformer": "1", "shape": "C1-S2-C5-C6 -83°; C8-C9-O10-H18 -178°", "relative_energy_ev": 0.000}
{"conformer": "2", "shape": "C1-S2-C5-C6 91°; C8-C9-O10-H18 2°", "relative_energy_ev": 0.021}